Calculated bonds broken and formed (gas phase, 298.15 K, bond dissociation enthalpies in kJ/mol, machine-learned potential, ±2 kJ/mol)

C=CCOC(=O)C(N)c1ccccc1 + hydrogen sulfide, S → C=CCS + NC(C(=O)O)c1ccccc1; broken C-O in C=CCOC(=O)C(N)c1ccccc1 311, S-H in hydrogen sulfide, S 380; formed C-S in C=CCS 253, O-H in NC(C(=O)O)c1ccccc1 458; ΔH 691 - 711 = -20 kJ/mol

NCc1ccc(C2CC2)o1 + hydrogen sulfide, S → Sc1ccc(C2CC2)o1 + methylamine, CN; broken C-C in NCc1ccc(C2CC2)o1 437, S-H in hydrogen sulfide, S 380; formed C-S in Sc1ccc(C2CC2)o1 396, C-H in methylamine, CN 388; ΔH 817 - 784 = 33 kJ/mol

Fc1ccc(C2CCN2)cc1 + chlorine, ClCl → ClC1CCN1 + Fc1ccc(Cl)cc1; broken C-C in Fc1ccc(C2CCN2)cc1 426, Cl-Cl in chlorine, ClCl 242; formed C-Cl in ClC1CCN1 357, C-Cl in Fc1ccc(Cl)cc1 406; ΔH 668 - 763 = -95 kJ/mol